**Reaction energies, computed (isolated molecules, 298.15 K, machine-learned potential, ±3 kJ/mol)**

reaction,heat of reaction (kJ/mol)
CC(=O)OC1CCCC(C(C)(O)C#N)O1 ⇌ CC(=O)OC1CCCC(C(C)=O)O1 + C#N,58
CC(=O)OC1CCCC(C)O1 + CC=O ⇌ CC(=O)OC1CCCC(C(C)=O)O1 + C,-28
CC + CC(=O)OC1CCCC(C=O)O1 ⇌ CC(=O)OC1CCCC(C(C)=O)O1 + C,-42
CC(=O)OC1CCCC(Cl)(C(C)=O)O1 + Cl ⇌ CC(=O)OC1CCCC(C(C)=O)O1 + ClCl,136
CC(=O)OC1CCCC(C(C)O)O1 ⇌ CC(=O)OC1CCCC(C(C)=O)O1 + [H][H],65
CN=C(C)C1CCCC(OC(C)=O)O1 + O ⇌ CC(=O)OC1CCCC(C(C)=O)O1 + CN,4
COC(C)(O)C1CCCC(OC(C)=O)O1 ⇌ CC(=O)OC1CCCC(C(C)=O)O1 + CO,38
CC(=O)OC1CCCC(C(=O)CCl)O1 + Cl ⇌ CC(=O)OC1CCCC(C(C)=O)O1 + ClCl,103
CC(=O)OC1CC(Cl)CC(C)O1 + Cl ⇌ CC(=O)OC1CCCC(C)O1 + ClCl,127
CC(=O)OC1CCCC(C)(Cl)O1 + Cl ⇌ CC(=O)OC1CCCC(C)O1 + ClCl,141
CC + CC1CCCC(OC=O)O1 ⇌ CC(=O)OC1CCCC(C)O1 + C,-42
CC(=O)O + CC1CCCC(O)O1 ⇌ CC(=O)OC1CCCC(C)O1 + O,-4